Vibrations, calculated (gas phase, harmonic)

Nc1ccc([C@@H]2CC[C@H]2[N+](=O)[O-])cc1, C10H12N2O2:

Frequencies (harmonic, cm-1): 23, 35, 68, 90, 144, 180, 223, 276, 305, 335, 355, 409, 413, 482, 484, 540, 596, 634, 649, 682, 727, 741, 793, 831, 836, 840, 850, 923, 941, 953, 965, 975, 1023, 1034, 1042, 1093, 1114, 1132, 1147, 1204, 1220, 1245, 1252, 1255, 1270, 1275, 1308, 1322, 1339, 1361, 1383, 1405, 1466, 1488, 1509, 1564, 1604, 1631, 1658, 1677, 3051, 3075, 3092, 3138, 3143, 3162, 3166, 3167, 3182, 3184, 3567, 3669
Zero-point energy: 555.8 kJ/mol
Entropy at 298.15 K (vibrations below 60 cm^-1 counted as 60): 464.4 J/(mol K)
Rotational constants (GHz): 1.461, 0.386, 0.322

O=C(O)[C@@H]1CC[C@@H]1C(F)F, C6H8F2O2:

Frequencies (harmonic, cm-1): 55, 84, 97, 126, 205, 243, 316, 400, 418, 493, 572, 594, 641, 684, 769, 799, 894, 909, 954, 972, 1020, 1068, 1093, 1118, 1127, 1157, 1191, 1228, 1248, 1259, 1278, 1280, 1314, 1333, 1389, 1435, 1461, 1493, 1512, 1808, 3082, 3085, 3101, 3112, 3120, 3136, 3151, 3766
Zero-point energy: 368.4 kJ/mol
Entropy at 298.15 K (vibrations below 60 cm^-1 counted as 60): 403.2 J/(mol K)
Rotational constants (GHz): 1.804, 1.169, 0.854

O=C(O)[C@@H]1CC[C@H]1C(F)F, C6H8F2O2:

Frequencies (harmonic, cm-1): 27, 65, 87, 141, 173, 231, 295, 338, 483, 541, 552, 605, 651, 705, 743, 805, 833, 929, 949, 988, 1030, 1057, 1086, 1126, 1133, 1177, 1190, 1226, 1239, 1257, 1269, 1273, 1318, 1373, 1406, 1415, 1452, 1491, 1514, 1810, 3076, 3088, 3090, 3098, 3106, 3144, 3156, 3770
Zero-point energy: 367.9 kJ/mol
Entropy at 298.15 K (vibrations below 60 cm^-1 counted as 60): 408.4 J/(mol K)
Rotational constants (GHz): 2.256, 0.820, 0.733

O=C(O)[C@@H]1CC[C@H]1C1CC1, C8H12O2:

Frequencies (harmonic, cm-1): 21, 60, 89, 155, 170, 230, 297, 352, 398, 505, 570, 611, 656, 743, 773, 804, 820, 836, 902, 926, 942, 948, 993, 1026, 1040, 1051, 1076, 1100, 1118, 1136, 1154, 1203, 1207, 1221, 1226, 1253, 1257, 1269, 1275, 1309, 1333, 1423, 1459, 1475, 1488, 1510, 1521, 1808, 3058, 3064, 3073, 3091, 3125, 3142, 3143, 3144, 3149, 3229, 3242, 3768
Zero-point energy: 496.2 kJ/mol
Entropy at 298.15 K (vibrations below 60 cm^-1 counted as 60): 410.7 J/(mol K)
Rotational constants (GHz): 1.984, 0.966, 0.740

O=C(O)[C@@H]1CC[C@@H]1C1CCC1, C9H14O2:

Frequencies (harmonic, cm-1): 56, 75, 89, 111, 152, 182, 239, 311, 360, 428, 452, 580, 610, 641, 679, 756, 771, 787, 800, 895, 904, 938, 943, 951, 962, 963, 1005, 1020, 1047, 1065, 1113, 1124, 1154, 1185, 1205, 1225, 1228, 1251, 1258, 1263, 1266, 1271, 1278, 1287, 1292, 1313, 1320, 1416, 1430, 1482, 1489, 1490, 1509, 1517, 1806, 3045, 3050, 3054, 3063, 3069, 3070, 3084, 3101, 3112, 3117, 3119, 3132, 3145, 3764
Zero-point energy: 573.4 kJ/mol
Entropy at 298.15 K (vibrations below 60 cm^-1 counted as 60): 426.6 J/(mol K)
Rotational constants (GHz): 1.505, 0.939, 0.683

O=C(O)[C@@H]1CC[C@@H]1[C@@H]1CO1, C7H10O3:

Frequencies (harmonic, cm-1): 71, 87, 99, 147, 218, 242, 293, 409, 460, 558, 590, 622, 656, 750, 756, 815, 835, 901, 927, 956, 965, 977, 1053, 1060, 1095, 1111, 1135, 1167, 1171, 1177, 1209, 1246, 1260, 1273, 1282, 1290, 1313, 1376, 1420, 1441, 1481, 1502, 1533, 1816, 3062, 3074, 3082, 3099, 3111, 3134, 3140, 3153, 3206, 3774
Zero-point energy: 434.1 kJ/mol
Entropy at 298.15 K (vibrations below 60 cm^-1 counted as 60): 397.6 J/(mol K)
Rotational constants (GHz): 1.859, 1.325, 0.978